# Molecules in contact, computed (isolated molecules, best geometry found, against the relaxed molecules far apart, ±0.4 kJ/mol)

pair: interaction energy (kJ/mol)
C/C=C/Br with methyl formate (COC=O): -15.3
C1O[C@@H]1[C@@H]1CO1 with chloromethane (CCl): -18.4
C[C@@H]([SiH3])C#N with chloromethane (CCl): -19.2
COCC(F)F with chloroform (ClC(Cl)Cl): -24.9
CSC(C)=O with benzonitrile (N#Cc1ccccc1): -25.5
C#CCN=C=S with toluene (Cc1ccccc1): -27.0
methanol (CO) with 2-hydroxypyridine (Oc1ccccn1): -46.8
O=C(O)N1CC1 with methylamine (CN): -66.0

17
C/C=C/Br and COC=O, interaction energy -15.3 kJ/mol
C -2.149 0.065 0.735
C -1.744 -0.672 -0.502
C -1.060 -0.096 -1.483
Br -0.538 -1.034 -3.036
H -1.816 1.100 0.702
H -3.233 0.051 0.854
H -1.724 -0.411 1.621
H -2.022 -1.715 -0.589
H -0.726 0.931 -1.471
C 2.416 -0.420 -0.203
O 1.925 -0.137 1.119
C 1.212 0.981 1.221
O 0.965 1.742 0.325
H 1.585 -0.606 -0.877
H 3.002 0.418 -0.571
H 3.030 -1.305 -0.099
H 0.878 1.109 2.254

17
C1O[C@@H]1[C@@H]1CO1 and CCl, interaction energy -18.4 kJ/mol
C 1.612 -0.628 -0.924
O 2.465 0.473 -1.257
C 1.065 0.712 -1.110
C 0.685 1.594 0.027
C 0.356 1.081 1.354
O -0.680 1.492 0.449
H 1.484 -1.362 -1.709
H 1.742 -1.018 0.075
H 0.555 0.933 -2.042
H 1.043 2.615 -0.050
H 0.390 0.017 1.541
H 0.485 1.728 2.212
C -2.363 -1.436 0.250
Cl -0.953 -2.450 0.662
H -2.760 -1.788 -0.695
H -3.097 -1.553 1.038
H -2.028 -0.408 0.177

17
C[C@@H]([SiH3])C#N and CCl, interaction energy -19.2 kJ/mol
C 1.141 -0.971 -0.939
C 0.054 0.114 -0.973
Si -0.677 0.320 -2.707
C -1.013 -0.181 -0.027
N -1.878 -0.435 0.700
H 1.567 -1.053 0.059
H 0.728 -1.939 -1.220
H 1.937 -0.722 -1.638
H 0.485 1.073 -0.675
H -1.270 -0.962 -3.126
H -1.700 1.379 -2.702
H 0.428 0.682 -3.615
C -0.077 0.500 3.470
Cl 1.242 0.947 2.355
H -0.341 1.380 4.043
H -0.915 0.155 2.875
H 0.289 -0.285 4.121